## Reaction enthalpies from bond strengths (calculated, isolated molecules, 298.15 K, bond dissociation enthalpies in kJ/mol, machine-learned potential, ±3 kJ/mol)

COC(=O)c1ccc2ccc([N+](=O)[O-])cc2n1 + O -> COO + O=Cc1ccc2ccc([N+](=O)[O-])cc2n1; broken O-C in COC(=O)c1ccc2ccc([N+](=O)[O-])cc2n1 423, O-H in O 496; formed O-O in COO 184, C-H in O=Cc1ccc2ccc([N+](=O)[O-])cc2n1 393; ΔH 919 - 577 = 342 kJ/mol